# Conformers (calculated, gas phase, atoms numbered as in the SMILES, hydrogens last, ±0.4 kJ/mol)

## CCc1cccc2ccc(C)cc12

| conformer | shape | energy above the lowest (kJ/mol) |
| --- | --- | --- |
| 1 | C1-C2-C3-C4 101° | 0.0 |
| 2 | C1-C2-C3-C4 -2° | 2.0 |

## CC(=O)C=C=CCC(F)(F)F

| conformer | shape | energy above the lowest (kJ/mol) |
| --- | --- | --- |
| 1 | C1-C2-C4-C5 0°; C5-C6-C7-C8 113°; C6-C7-C8-F9 58° | 0.0 |
| 2 | C1-C2-C4-C5 0°; C5-C6-C7-C8 119°; C6-C7-C8-F9 -62° | 2.6 |
| 3 | C1-C2-C4-C5 2°; C5-C6-C7-C8 3°; C6-C7-C8-F9 61° | 6.2 |
| 4 | C1-C2-C4-C5 -178°; C5-C6-C7-C8 -118°; C6-C7-C8-F9 -58° | 9.5 |

## Cc1ccc(CC(=O)OC[S@@](C)=O)cc1

| conformer | shape | energy above the lowest (kJ/mol) |
| --- | --- | --- |
| 1 | C4-C5-C6-C7 -107°; C5-C6-C7-O8 -112°; C6-C7-O9-C10 -169°; C7-O9-C10-S11 81°; O9-C10-S11-C12 58° | 0.0 |
| 2 | C4-C5-C6-C7 95°; C5-C6-C7-O8 94°; C6-C7-O9-C10 169°; C7-O9-C10-S11 -109°; O9-C10-S11-C12 67° | 0.2 |
| 3 | C4-C5-C6-C7 -65°; C5-C6-C7-O8 132°; C6-C7-O9-C10 167°; C7-O9-C10-S11 -94°; O9-C10-S11-C12 -56° | 0.3 |
| 4 | C4-C5-C6-C7 68°; C5-C6-C7-O8 89°; C6-C7-O9-C10 168°; C7-O9-C10-S11 -86°; O9-C10-S11-C12 176° | 4.5 |
| 5 | C4-C5-C6-C7 85°; C5-C6-C7-O8 -96°; C6-C7-O9-C10 -177°; C7-O9-C10-S11 -85°; O9-C10-S11-C12 171° | 6.2 |

## FC(F)(F)O[C@@H]1c2ccccc2CN[C@H]1SCOc1nnno1

| conformer | shape | energy above the lowest (kJ/mol) |
| --- | --- | --- |
| 1 | F1-C2-O5-C6 -57°; C2-O5-C6-C7 -134°; N14-C15-S16-C17 -58°; C15-S16-C17-O18 -72°; S16-C17-O18-C19 178° | 0.0 |
| 2 | F1-C2-O5-C6 -177°; C2-O5-C6-C7 -135°; N14-C15-S16-C17 -54°; C15-S16-C17-O18 91°; S16-C17-O18-C19 -168° | 1.9 |
| 3 | F1-C2-O5-C6 -42°; C2-O5-C6-C7 -64°; N14-C15-S16-C17 50°; C15-S16-C17-O18 92°; S16-C17-O18-C19 -160° | 2.5 |
| 4 | F1-C2-O5-C6 179°; C2-O5-C6-C7 -118°; N14-C15-S16-C17 -58°; C15-S16-C17-O18 -76°; S16-C17-O18-C19 -177° | 7.6 |
| 5 | F1-C2-O5-C6 -64°; C2-O5-C6-C7 -114°; N14-C15-S16-C17 -134°; C15-S16-C17-O18 -82°; S16-C17-O18-C19 99° | 7.7 |

## CC(C)[C@@H](NC(=O)c1ccccc1)C(F)(F)F

| conformer | shape | energy above the lowest (kJ/mol) |
| --- | --- | --- |
| 1 | C1-C2-C4-N5 64°; C2-C4-N5-C6 -106°; C4-N5-C6-O7 1°; N5-C6-C8-C9 -156°; C2-C4-C14-F15 46° | 0.0 |
| 2 | C1-C2-C4-N5 -57°; C2-C4-N5-C6 -112°; C4-N5-C6-O7 1°; N5-C6-C8-C9 158°; C2-C4-C14-F15 47° | 0.7 |
| 3 | C1-C2-C4-N5 -59°; C2-C4-N5-C6 -106°; C4-N5-C6-O7 -1°; N5-C6-C8-C9 -21°; C2-C4-C14-F15 166° | 0.9 |
| 4 | C1-C2-C4-N5 65°; C2-C4-N5-C6 -133°; C4-N5-C6-O7 3°; N5-C6-C8-C9 156°; C2-C4-C14-F15 -169° | 5.7 |
| 5 | C1-C2-C4-N5 163°; C2-C4-N5-C6 -91°; C4-N5-C6-O7 -1°; N5-C6-C8-C9 158°; C2-C4-C14-F15 167° | 8.2 |

## CCCOc1ncon1

| conformer | shape | energy above the lowest (kJ/mol) |
| --- | --- | --- |
| 1 | C1-C2-C3-O4 -63°; C2-C3-O4-C5 179°; C3-O4-C5-N6 -180° | 0.0 |
| 2 | C1-C2-C3-O4 -180°; C2-C3-O4-C5 180°; C3-O4-C5-N6 -180° | 0.8 |
| 3 | C1-C2-C3-O4 -60°; C2-C3-O4-C5 -81°; C3-O4-C5-N6 179° | 2.5 |
| 4 | C1-C2-C3-O4 179°; C2-C3-O4-C5 81°; C3-O4-C5-N6 -179° | 2.6 |
| 5 | C1-C2-C3-O4 63°; C2-C3-O4-C5 -180°; C3-O4-C5-N6 0° | 6.9 |